**Enthalpies of homolysis (computed, gas phase, 298.15 K, some bonds left out, machine-learned potential, ±0.02 eV)**

Cc1ccc(C#N)cc1CO

| bond | radicals formed | enthalpy of homolysis (eV) |
| --- | --- | --- |
| C-C | methyl radical ([CH3]) + N#Cc1cc[c]c(CO)c1 | 4.518 |
| C-C | Cc1cc[c]cc1CO + [C]#N | 5.825 |
| C-C | Cc1[c]cc(C#N)cc1 + [CH2]O | 4.316 |
| C-O | [CH2]c1cc(C#N)ccc1C + hydroxyl radical ([OH]) | 3.524 |
| C-H | [CH2]c1ccc(C#N)cc1CO + hydrogen atom ([H]) | 3.872 |
| C-H | Cc1[c]cc(C#N)cc1CO + hydrogen atom ([H]) | 4.906 |
| C-H | Cc1c[c]c(C#N)cc1CO + hydrogen atom ([H]) | 4.964 |
| C-H | Cc1ccc(C#N)[c]c1CO + hydrogen atom ([H]) | 4.949 |
| C-H | Cc1ccc(C#N)cc1[CH]O + hydrogen atom ([H]) | 3.589 |
| O-H | Cc1ccc(C#N)cc1C[O] + hydrogen atom ([H]) | 4.571 |

C=C(C)c1cccc(OP(=O)(O)O)c1

| bond | radicals formed | enthalpy of homolysis (eV) |
| --- | --- | --- |
| C-C | C=[C]c1cccc(OP(=O)(O)O)c1 + methyl radical ([CH3]) | 4.079 |
| C-C | C=[C]C + O=P(O)(O)Oc1c[c]ccc1 | 4.909 |
| C-O | C=C(C)c1c[c]ccc1 + [O]P(=O)(O)O | 4.630 |
| O-P | C=C(C)c1cccc([O])c1 + O=[P](O)O | 3.966 |
| O-P | C=C(C)c1cccc(O[P](=O)O)c1 + hydroxyl radical ([OH]) | 5.342 |
| C-H | [CH]=C(C)c1cccc(OP(=O)(O)O)c1 + hydrogen atom ([H]) | 4.838 |
| C-H | [CH2]C(=C)c1cccc(OP(=O)(O)O)c1 + hydrogen atom ([H]) | 3.831 |
| C-H | C=C(C)c1[c]ccc(OP(=O)(O)O)c1 + hydrogen atom ([H]) | 4.877 |
| C-H | C=C(C)c1c[c]cc(OP(=O)(O)O)c1 + hydrogen atom ([H]) | 4.894 |
| C-H | C=C(C)c1cc[c]c(OP(=O)(O)O)c1 + hydrogen atom ([H]) | 5.006 |
| O-H | C=C(C)c1cccc(OP([O])(=O)O)c1 + hydrogen atom ([H]) | 5.002 |
| C-H | C=C(C)c1[c]c(OP(=O)(O)O)ccc1 + hydrogen atom ([H]) | 4.932 |

O=C(O)CC(CF)C(=O)O

| bond | radicals formed | enthalpy of homolysis (eV) |
| --- | --- | --- |
| C-O | O=[C]CC(CF)C(=O)O + hydroxyl radical ([OH]) | 4.778 |
| C-C | O=[C]O + [CH2]C(CF)C(=O)O | 4.082 |
| C-C | [CH2]C(=O)O + O=C(O)[CH]CF | 3.523 |
| C-C | O=C(O)[CH]CC(=O)O + [CH2]F | 3.700 |
| C-F | [CH2]C(CC(=O)O)C(=O)O + fluorine atom ([F]) | 4.942 |
| C-C | O=C(O)C[CH]CF + O=[C]O | 3.975 |
| C-O | O=[C]C(CF)CC(=O)O + hydroxyl radical ([OH]) | 4.778 |
| O-H | [O]C(=O)CC(CF)C(=O)O + hydrogen atom ([H]) | 4.802 |
| C-H | O=C(O)[CH]C(CF)C(=O)O + hydrogen atom ([H]) | 4.158 |
| C-H | O=C(O)C[C](CF)C(=O)O + hydrogen atom ([H]) | 4.037 |
| C-H | O=C(O)CC([CH]F)C(=O)O + hydrogen atom ([H]) | 4.372 |
| O-H | [O]C(=O)C(CF)CC(=O)O + hydrogen atom ([H]) | 4.784 |

COC(=O)C1CC([N+](=O)[O-])CO1

| bond | radicals formed | enthalpy of homolysis (eV) |
| --- | --- | --- |
| C-O | methyl radical ([CH3]) + [O]C(=O)C1CC([N+](=O)[O-])CO1 | 3.876 |
| C-O | methoxy radical (C[O]) + O=[C]C1CC([N+](=O)[O-])CO1 | 4.358 |
| C-C | CO[C]=O + O=[N+]([O-])C1C[CH]OC1 | 3.792 |
| C-H | [CH2]OC(=O)C1CC([N+](=O)[O-])CO1 + hydrogen atom ([H]) | 4.337 |
| C-H | COC(=O)[C]1CC([N+](=O)[O-])CO1 + hydrogen atom ([H]) | 3.754 |
| C-H | COC(=O)C1[CH]C([N+](=O)[O-])CO1 + hydrogen atom ([H]) | 4.308 |
| C-H | COC(=O)C1C[C]([N+](=O)[O-])CO1 + hydrogen atom ([H]) | 4.157 |
| C-H | COC(=O)C1CC([N+](=O)[O-])[CH]O1 + hydrogen atom ([H]) | 4.049 |
| C-N | COC(=O)C1C[CH]CO1 + O=[N+][O-] | 2.594 |

FC(F)(F)ON1C=CC=CC1

| bond | radicals formed | enthalpy of homolysis (eV) |
| --- | --- | --- |
| C-F | fluorine atom ([F]) + F[C](F)ON1C=CC=CC1 | 5.592 |
| C-O | F[C](F)F + [O]N1C=CC=CC1 | 2.808 |
| N-O | [O]C(F)(F)F + C1=CC[N]C=C1 | 1.837 |
| C-H | FC(F)(F)ON1[C]=CC=CC1 + hydrogen atom ([H]) | 4.829 |
| C-H | FC(F)(F)ON1C=[C]C=CC1 + hydrogen atom ([H]) | 4.990 |
| C-H | FC(F)(F)ON1C=C[C]=CC1 + hydrogen atom ([H]) | 4.874 |
| C-H | FC(F)(F)ON1C=CC=[C]C1 + hydrogen atom ([H]) | 4.894 |

CN(C)c1cnc(Cl)nc1

| bond | radicals formed | enthalpy of homolysis (eV) |
| --- | --- | --- |
| C-N | methyl radical ([CH3]) + C[N]c1cnc(Cl)nc1 | 3.094 |
| C-N | C[N]C + Clc1nc[c]cn1 | 4.210 |
| C-Cl | CN(C)c1cn[c]nc1 + chlorine atom ([Cl]) | 4.093 |
| C-H | [CH2]N(C)c1cnc(Cl)nc1 + hydrogen atom ([H]) | 3.946 |
| C-H | CN(C)c1[c]nc(Cl)nc1 + hydrogen atom ([H]) | 4.552 |

CS(=O)(=O)c1c(CC#N)cccc1COc1cnccn1

| bond | radicals formed | enthalpy of homolysis (eV) |
| --- | --- | --- |
| C-S | methyl radical ([CH3]) + N#CCc1cccc(COc2cnccn2)c1[S](=O)=O | 3.096 |
| C-S | C[S](=O)=O + N#CCc1[c]c(COc2cnccn2)ccc1 | 3.414 |
| C-C | CS(=O)(=O)c1[c]cccc1COc1cnccn1 + [CH2]C#N | 4.011 |
| C-C | [CH2]c1cccc(COc2cnccn2)c1S(C)(=O)=O + [C]#N | 4.661 |
| C-C | CS(=O)(=O)c1[c]cccc1CC#N + [CH2]Oc1cnccn1 | 4.296 |
| C-O | [CH2]c1cccc(CC#N)c1S(C)(=O)=O + [O]c1cnccn1 | 2.718 |
| C-O | CS(=O)(=O)c1c(C[O])cccc1CC#N + [c]1cnccn1 | 4.489 |
| C-H | [CH2]S(=O)(=O)c1c(CC#N)cccc1COc1cnccn1 + hydrogen atom ([H]) | 4.518 |
| C-H | CS(=O)(=O)c1c([CH]C#N)cccc1COc1cnccn1 + hydrogen atom ([H]) | 3.612 |
| C-H | CS(=O)(=O)c1c(CC#N)[c]ccc1COc1cnccn1 + hydrogen atom ([H]) | 4.897 |
| C-H | CS(=O)(=O)c1c(CC#N)c[c]cc1COc1cnccn1 + hydrogen atom ([H]) | 4.920 |
| C-H | CS(=O)(=O)c1c(COc2cnccn2)[c]ccc1CC#N + hydrogen atom ([H]) | 4.908 |
| C-H | CS(=O)(=O)c1c([CH]Oc2cnccn2)cccc1CC#N + hydrogen atom ([H]) | 3.700 |
| C-H | CS(=O)(=O)c1c(CC#N)cccc1COc1[c]nccn1 + hydrogen atom ([H]) | 4.635 |
| C-H | CS(=O)(=O)c1c(CC#N)cccc1COc1cn[c]cn1 + hydrogen atom ([H]) | 4.737 |
| C-H | CS(=O)(=O)c1c(CC#N)cccc1COc1cnc[c]n1 + hydrogen atom ([H]) | 4.700 |

CN(C)C(O)C(=O)OCC(N)=O

| bond | radicals formed | enthalpy of homolysis (eV) |
| --- | --- | --- |
| C-N | methyl radical ([CH3]) + C[N]C(O)C(=O)OCC(N)=O | 3.498 |
| C-N | C[N]C + NC(=O)COC(=O)[CH]O | 3.060 |
| C-O | CN(C)[CH]C(=O)OCC(N)=O + hydroxyl radical ([OH]) | 3.574 |
| C-C | CN(C)[CH]O + NC(=O)CO[C]=O | 3.907 |
| C-O | CN(C)C(O)[C]=O + NC(=O)C[O] | 4.383 |
| C-C | [CH2]OC(=O)C(O)N(C)C + N[C]=O | 3.833 |
| C-N | CN(C)C(O)C(=O)OC[C]=O + amino radical ([NH2]) | 4.457 |
| C-H | [CH2]N(C)C(O)C(=O)OCC(N)=O + hydrogen atom ([H]) | 4.118 |
| C-H | CN(C)[C](O)C(=O)OCC(N)=O + hydrogen atom ([H]) | 3.565 |
| O-H | CN(C)C([O])C(=O)OCC(N)=O + hydrogen atom ([H]) | 4.763 |
| C-H | CN(C)C(O)C(=O)O[CH]C(N)=O + hydrogen atom ([H]) | 4.132 |
| N-H | CN(C)C(O)C(=O)OCC([NH])=O + hydrogen atom ([H]) | 5.074 |